Geometry (calculated, isolated molecules, Å, at the energy minimum):

**ClC[C@@H]1CC[C@H]1CCl, C6H10Cl2**

18
C6H10Cl2
H 0.4679 -1.3174 2.5354
C -0.0741 -0.0353 -0.7310
H -1.9450 -0.1122 1.1592
H 1.7725 -0.5987 -1.6986
H 1.0280 0.6087 1.0367
Cl 1.9844 -2.1239 0.9352
C 0.4277 -1.4021 1.4524
H -0.5872 -0.9522 -1.0300
C -1.1546 0.6234 1.0076
C 1.0777 0.2347 -1.6583
C -1.0966 1.0881 -0.4643
H -2.0161 1.0830 -1.0421
Cl 0.4820 0.5018 -3.3267
H 1.6112 1.1384 -1.3727
H -1.2164 1.3803 1.7852
H -0.3480 -2.1117 1.1751
H -0.6234 2.0661 -0.5532
C 0.2100 -0.0711 0.7900

Rotational constants (GHz): 1.878, 0.820, 0.595

**C=C[C@@]1(CCCO)CC[C@@H](NC(=O)n2cncn2)[C@@H]1O, C13H20N4O3**

40
C13H20N4O3
H 1.7632 0.0855 -1.8197
H -2.4615 -3.1429 -0.1054
H -2.0640 1.0587 0.3631
H -3.2968 -1.6128 0.1393
C 2.1496 2.3347 -0.2235
C -1.4614 -1.4438 -0.9836
N 1.0044 2.0730 0.4067
H -0.3025 1.4515 -1.0862
H 0.7839 2.6439 1.2074
C 0.1767 -2.6272 0.4514
H 0.5437 -4.2570 1.7274
N 2.9077 3.3664 0.3948
C -1.1161 0.9077 0.8768
H 1.5106 -0.3903 0.4005
O -3.0680 -3.4105 -2.6885
H -1.0821 1.6242 1.6974
C 0.6715 -0.3016 -0.3012
C 3.4719 4.8729 1.7132
H -1.7389 -0.4613 -1.3764
C -0.9879 -0.5410 1.3593
O 1.0906 -0.5758 -1.6126
H -0.2632 -0.5970 2.1743
O 2.5811 1.7918 -1.2233
H -3.8837 -1.5479 -2.2811
H -0.4744 -2.8975 2.4457
C 0.0478 1.1030 -0.1133
H -1.9262 -0.9502 1.7276
H 3.4538 5.5680 2.5337
C -0.4248 -1.2866 0.1476
C 4.1174 3.8361 0.0147
C -2.7222 -2.1974 -0.5844
H -2.2990 -3.0083 -3.0948
C -3.6270 -2.4831 -1.7713
H -0.9536 -1.9579 -1.8015
H 0.7310 -3.0693 -0.3708
H -4.5549 -2.9383 -1.4307
H 4.6407 3.4457 -0.8391
N 2.4805 4.0345 1.4984
C 0.0758 -3.2913 1.6019
N 4.5063 4.7912 0.8264

Rotational constants (GHz): 0.856, 0.139, 0.136

**C=C[C@@]1(CCCO)CC[C@@H](NC(=O)n2cncn2)[C@H]1O, C13H20N4O3**

40
C13H20N4O3
N -1.4390 -0.7087 1.3741
H 1.1686 -1.3944 -1.8320
H -0.6793 -0.2223 -1.3544
H 0.0375 4.2001 -2.6568
C 0.7688 1.3414 -0.7574
H 4.7706 -0.5029 -3.4266
H 0.3231 2.8367 0.7595
H 1.3440 0.4231 2.1669
N -2.7651 -2.1917 2.5319
C 1.9953 0.4594 -1.0722
C 0.9543 1.9604 0.6399
H -1.6481 1.9765 -1.0185
H -2.2828 -0.1573 1.3235
H -0.1759 1.2724 2.3770
C 3.1411 -1.1838 -2.5932
O -1.6430 1.2962 -0.3375
O -0.5631 -2.6693 2.1651
H 2.9731 -1.9991 -3.3012
C 0.5068 0.8681 1.6327
C -4.7797 -2.0462 3.0261
H 0.4244 -1.0647 0.6282
H 0.7352 1.9288 -2.8772
H -0.0102 4.0672 -0.8195
C 1.8168 -0.5837 -2.1710
H 3.6618 -1.5903 -1.7202
C 0.1686 3.5916 -1.7733
C -0.4955 0.4852 -0.5432
H -2.4198 -4.0923 3.4194
C 0.5619 2.3203 -1.8798
C -1.4729 -1.8844 2.0073
N -4.3906 -3.2494 3.5392
H 2.3140 -0.0502 -0.1587
H 2.8121 1.1274 -1.3505
C -3.1201 -3.3047 3.2094
H -5.7819 -1.6654 3.1132
H 1.9876 2.2728 0.7873
O 3.9101 -0.1505 -3.1973
N -3.8366 -1.3668 2.4083
H 1.3490 -0.1466 -3.0555
C -0.2211 -0.2032 0.7871

Rotational constants (GHz): 0.639, 0.158, 0.138

**C=C[C@@]1(CCCO)CC[C@H](NC(=O)n2cncn2)[C@@H]1O, C13H20N4O3**

40
C13H20N4O3
C 4.7163 -3.0172 -0.1380
C -2.0966 -0.6005 0.3853
H -3.0963 -0.7593 -0.0130
C -1.1691 -1.8161 0.1977
H -1.3138 4.2573 1.6726
C 4.3928 -3.8659 1.7460
O 0.3605 0.4958 1.3526
O -2.8639 4.6391 0.3444
H 1.2460 0.1698 1.5329
H -0.0027 3.0137 -0.0179
C 0.0888 0.2570 -0.0196
O 2.7319 -1.5127 -1.5187
H -2.2031 -0.3785 1.4456
C -2.4033 -0.1335 -2.5039
H -1.5730 -2.5521 -0.4948
C -1.8248 1.9190 0.3469
H 5.1001 -2.6783 -1.0832
N 5.3390 -3.7300 0.7726
H -1.0057 -2.3222 1.1493
H -3.1311 5.4202 0.8298
H -1.6809 1.8383 1.4259
N 1.3123 -1.9014 0.2330
H 0.7720 0.8308 -0.6518
H -2.4644 -0.0096 -3.5754
H -1.2638 3.3180 -1.2127
H -0.9750 1.3579 -2.3033
C 0.1540 -1.2424 -0.3376
H 4.5631 -4.4037 2.6618
H -2.8936 2.0477 0.1692
C -1.0785 3.1505 -0.1505
H -0.8814 5.2476 0.2670
N 3.4580 -2.7393 0.2677
C -1.4846 4.3990 0.6008
C 2.4699 -1.9888 -0.4390
C -1.5827 0.6267 -1.7800
C -1.3879 0.5902 -0.2826
H 0.2175 -1.3552 -1.4184
H -3.0352 -0.8918 -2.0631
H 1.2509 -2.3932 1.1106
N 3.2382 -3.2868 1.4916

Rotational constants (GHz): 0.742, 0.143, 0.136